Computed conformers (isolated molecules, atoms numbered as in the SMILES, hydrogens last, machine-learned potential, ±0.004 eV)

**N#CC/C=C/C(=O)CC(F)(F)F**

conformer: shape | energy above the lowest (eV)
- 1: C2-C3-C4-C5 2°; C4-C5-C6-O7 4°; C5-C6-C8-C9 75°; C6-C8-C9-F10 177° | 0.000
- 2: C2-C3-C4-C5 1°; C4-C5-C6-O7 1°; C5-C6-C8-C9 180°; C6-C8-C9-F10 61° | 0.010
- 3: C2-C3-C4-C5 -3°; C4-C5-C6-O7 178°; C5-C6-C8-C9 88°; C6-C8-C9-F10 57° | 0.041
- 4: C2-C3-C4-C5 123°; C4-C5-C6-O7 -2°; C5-C6-C8-C9 72°; C6-C8-C9-F10 175° | 0.059
- 5: C2-C3-C4-C5 0°; C4-C5-C6-O7 179°; C5-C6-C8-C9 -180°; C6-C8-C9-F10 61° | 0.066

18
N#CC/C=C/C(=O)CC(F)(F)F conformer 1, 0.000 eV
N -3.2091 -0.2667 1.9085
C -3.0085 -0.5404 0.8040
C -2.7257 -0.8651 -0.5925
C -1.3602 -0.4358 -1.0385
C -0.4408 0.1408 -0.2636
C 0.8750 0.5222 -0.8372
O 1.1334 0.4017 -2.0146
C 1.9094 1.0993 0.1162
C 2.5297 0.0456 0.9994
F 3.4808 0.5748 1.7734
F 1.6284 -0.5248 1.8096
F 3.0903 -0.9299 0.2814
H -3.4832 -0.3925 -1.2198
H -2.8390 -1.9416 -0.7318
H -1.1184 -0.6182 -2.0787
H -0.6266 0.3340 0.7850
H 2.7048 1.5504 -0.4702
H 1.4596 1.8462 0.7693

18
N#CC/C=C/C(=O)CC(F)(F)F conformer 2, 0.010 eV
N 0.6879 -3.9789 0.2119
C 1.2641 -3.1844 -0.3981
C 1.9603 -2.1459 -1.1545
C 1.3700 -0.7811 -0.9602
C 0.3310 -0.4961 -0.1752
C -0.1591 0.9040 -0.0651
O 0.3423 1.8212 -0.6729
C -1.3357 1.0865 0.8735
C -1.8320 2.5032 0.9892
F -2.2587 2.9853 -0.1767
F -0.8980 3.3263 1.4628
F -2.8694 2.5505 1.8404
H 3.0104 -2.1402 -0.8579
H 1.9404 -2.4113 -2.2126
H 1.8394 0.0265 -1.5090
H -0.1726 -1.2681 0.3944
H -1.0563 0.7420 1.8700
H -2.1641 0.4604 0.5399

18
N#CC/C=C/C(=O)CC(F)(F)F conformer 3, 0.041 eV
N 0.0037 3.8816 1.7752
C -0.4304 2.8141 1.8574
C -0.9601 1.4554 1.9430
C -0.3264 0.5030 0.9703
C 0.5938 0.8378 0.0630
C 1.2021 -0.1007 -0.9015
O 2.0114 0.2979 -1.7116
C 0.8397 -1.5814 -0.8786
C -0.3676 -1.9051 -1.7236
F -0.2107 -1.5258 -2.9888
F -0.6014 -3.2218 -1.7199
F -1.4781 -1.3086 -1.2635
H -2.0375 1.4896 1.7721
H -0.8213 1.0915 2.9622
H -0.6932 -0.5124 1.0384
H 0.9520 1.8566 -0.0213
H 1.6808 -2.1255 -1.2997
H 0.6434 -1.9462 0.1268

18
N#CC/C=C/C(=O)CC(F)(F)F conformer 4, 0.059 eV
N -0.1870 2.8720 -3.8896
C 0.3916 2.3322 -3.0474
C 1.1108 1.6468 -1.9701
C 0.2211 1.3855 -0.7910
C 0.0092 0.1676 -0.2898
C -0.8673 -0.0159 0.8957
O -1.3847 0.9142 1.4725
C -1.1238 -1.4413 1.3623
C 0.0788 -2.0666 2.0235
F -0.2189 -3.2745 2.5073
F 1.0987 -2.2246 1.1660
F 0.5276 -1.3240 3.0363
H 1.9456 2.2830 -1.6703
H 1.5242 0.7177 -2.3587
H -0.2610 2.2362 -0.3245
H 0.4641 -0.7083 -0.7331
H -1.9307 -1.4226 2.0893
H -1.3985 -2.0776 0.5215

**O=C(/C=C(/O)[SiH3])Cc1ccc(F)cc1**

- 1: O1-C2-C3-C4 0°; C3-C4-O5-H16 -180°; O1-C2-C7-C8 -101°; C2-C7-C8-C9 -109° | 0.000
- 2: O1-C2-C3-C4 0°; C3-C4-O5-H16 -180°; O1-C2-C7-C8 -100°; C2-C7-C8-C9 -117° | 0.000
- 3: O1-C2-C3-C4 0°; C3-C4-O5-H16 -180°; O1-C2-C7-C8 -96°; C2-C7-C8-C9 66° | 0.001
- 4: O1-C2-C3-C4 1°; C3-C4-O5-H16 -180°; O1-C2-C7-C8 105°; C2-C7-C8-C9 104° | 0.002
- 5: O1-C2-C3-C4 0°; C3-C4-O5-H16 180°; O1-C2-C7-C8 -4°; C2-C7-C8-C9 89° | 0.036